Computed reaction enthalpies from bond strengths (gas phase, 298.15 K, bond dissociation enthalpies in kcal/mol, machine-learned potential, ±0.5 kcal/mol)

COC(=O)C(N)C(=O)O + S (hydrogen sulfide) -> COC(=O)C(NS)C(=O)O + [H][H] (hydrogen)
Broken: N-H in COC(=O)C(N)C(=O)O 103.6, S-H in S (hydrogen sulfide) 90.9
Formed: N-S in COC(=O)C(NS)C(=O)O 65.3, H-H in [H][H] (hydrogen) 104.1
ΔH = 194.5 - 169.4 = 25.1 kcal/mol

COC(CP(C)C)OC + Cl (hydrogen chloride) -> COC(Cl)(CP(C)C)OC + [H][H] (hydrogen)
Broken: C-H in COC(CP(C)C)OC 95.3, Cl-H in Cl (hydrogen chloride) 103.0
Formed: C-Cl in COC(Cl)(CP(C)C)OC 84.6, H-H in [H][H] (hydrogen) 104.1
ΔH = 198.3 - 188.7 = 9.6 kcal/mol

CSC=CP + CCl (chloromethane) -> CP (methylphosphine) + CSC=CCl
Broken: P-C in CSC=CP 83.1, C-Cl in CCl (chloromethane) 83.6
Formed: P-C in CP (methylphosphine) 71.7, C-Cl in CSC=CCl 95.5
ΔH = 166.7 - 167.2 = -0.5 kcal/mol

CCC(N)CC(=O)OC + CCl (chloromethane) -> C (methane) + CCC(N)C(Cl)C(=O)OC
Broken: H-C in CCC(N)CC(=O)OC 96.0, C-Cl in CCl (chloromethane) 83.6
Formed: H-C in C (methane) 104.7, C-Cl in CCC(N)C(Cl)C(=O)OC 76.3
ΔH = 179.6 - 181.0 = -1.4 kcal/mol